# Computed conformers of C=C[C@@H](S)S/C=C/c1ccccc1 (isolated molecules, atoms numbered as in the SMILES, hydrogens last, machine-learned potential, ±0.004 eV)

conformer: shape | energy above the lowest (eV)
1: C1-C2-C3-S4 127°; C2-C3-S4-H18 174°; C2-C3-S5-C6 67°; C3-S5-C6-C7 146°; C6-C7-C8-C9 -4° | 0.000
2: C1-C2-C3-S4 -11°; C2-C3-S4-H18 173°; C2-C3-S5-C6 -60°; C3-S5-C6-C7 151°; C6-C7-C8-C9 176° | 0.016
3: C1-C2-C3-S4 123°; C2-C3-S4-H18 172°; C2-C3-S5-C6 67°; C3-S5-C6-C7 -148°; C6-C7-C8-C9 7° | 0.020
4: C1-C2-C3-S4 -11°; C2-C3-S4-H18 -50°; C2-C3-S5-C6 -57°; C3-S5-C6-C7 152°; C6-C7-C8-C9 -11° | 0.032
5: C1-C2-C3-S4 120°; C2-C3-S4-H18 -69°; C2-C3-S5-C6 171°; C3-S5-C6-C7 -149°; C6-C7-C8-C9 -170° | 0.034